# Calculated reaction enthalpies from bond strengths (gas phase, 298.15 K, bond dissociation enthalpies in kcal/mol, from a machine-learned potential, ±0.4 kcal/mol)

COCNCO + Cl -> COC(Cl)NCO + [H][H]; broken C-H in COCNCO 95.5, Cl-H in Cl 103.0; formed C-Cl in COC(Cl)NCO 82.8, H-H in [H][H] 104.1; ΔH 198.5 - 186.9 = 11.6 kcal/mol